Electron affinities of radicals, calculated (isolated molecules, 298.15 K, ±0.6 kcal/mol)

| radical | anion | electron affinity (kcal/mol) |
| --- | --- | --- |
| CC(=O)[CH]NC(=O)NCS | CC(=O)[CH-]NC(=O)NCS | 42.4 |
| [CH2]C(=O)NCNC(=O)NCCN | [CH2-]C(=O)NCNC(=O)NCCN | 43.3 |
| [CH2]C(=O)NCNC(=O)NCC1CC1 | [CH2-]C(=O)NCNC(=O)NCC1CC1 | 43.4 |
| [CH2]C(=O)NCNC(=O)NCC(C)(C)C | [CH2-]C(=O)NCNC(=O)NCC(C)(C)C | 45.5 |
| [CH2]C(=O)NCNC(=O)NCC(C)C | [CH2-]C(=O)NCNC(=O)NCC(C)C | 45.5 |
| CC(=O)NCNC(=O)N[CH]C#N | CC(=O)NCNC(=O)N[CH-]C#N | 46.3 |
| [CH2]C(=O)NCNC(=O)NCCl | [CH2-]C(=O)NCNC(=O)NCCl | 47.3 |
| CC(=O)[CH]NC(=O)NCOC(C)=O | CC(=O)[CH-]NC(=O)NCOC(C)=O | 47.8 |
| [CH2]C(=O)OCNC(=O)NCC(C)=O | [CH2-]C(=O)OCNC(=O)NCC(C)=O | 55.3 |
| [CH2]C(=O)CNC(=O)NCOC(C)=O | [CH2-]C(=O)CNC(=O)NCOC(C)=O | 57.0 |
| [CH2]C(=O)NCNC(=O)NCC#N | [CH2-]C(=O)NCNC(=O)NCC#N | 58.3 |
| CC(=O)CNC(=O)NC[S] | CC(=O)CNC(=O)NC[S-] | 60.6 |
| [CH2]C(=O)CNC(=O)NCS | [CH2-]C(=O)CNC(=O)NCS | 62.6 |
| CC(=O)CNC(=O)[N]CS | CC(=O)CNC(=O)[N-]CS | 64.9 |
| CC(=O)NCNC(=O)[N]CC(C)C | CC(=O)NCNC(=O)[N-]CC(C)C | 65.3 |
| CC(=O)NCNC(=O)[N]CC1CC1 | CC(=O)NCNC(=O)[N-]CC1CC1 | 65.5 |
| CC(=O)NCNC(=O)[N]CC(C)(C)C | CC(=O)NCNC(=O)[N-]CC(C)(C)C | 65.7 |
| CC(=O)NC[N]C(=O)NCCN | CC(=O)NC[N-]C(=O)NCCN | 67.1 |
| CC(=O)NC[N]C(=O)NCC(C)C | CC(=O)NC[N-]C(=O)NCC(C)C | 67.2 |
| CC(=O)NC[N]C(=O)NCC(C)(C)C | CC(=O)NC[N-]C(=O)NCC(C)(C)C | 67.2 |
| CC(=O)NCNC(=O)[N]CCN | CC(=O)NCNC(=O)[N-]CCN | 68.0 |
| CC(=O)NC[N]C(=O)NCC1CC1 | CC(=O)NC[N-]C(=O)NCC1CC1 | 68.1 |
| CC(=O)[N]CNC(=O)NCC(C)(C)C | CC(=O)[N-]CNC(=O)NCC(C)(C)C | 69.7 |
| CC(=O)[N]CNC(=O)NCCN | CC(=O)[N-]CNC(=O)NCCN | 71.7 |
| CC(=O)C[N]C(=O)NCOC(C)=O | CC(=O)C[N-]C(=O)NCOC(C)=O | 72.1 |
| CC(=O)CNC(=O)[N]COC(C)=O | CC(=O)CNC(=O)[N-]COC(C)=O | 72.2 |
| CC(=O)C[N]C(=O)NCS | CC(=O)C[N-]C(=O)NCS | 72.5 |
| CC(=O)[N]CNC(=O)NCC(C)C | CC(=O)[N-]CNC(=O)NCC(C)C | 74.3 |
| CC(=O)[N]CNC(=O)NCC1CC1 | CC(=O)[N-]CNC(=O)NCC1CC1 | 74.8 |
| CC(=O)NC[N]C(=O)NCC#N | CC(=O)NC[N-]C(=O)NCC#N | 76.2 |
| CC(=O)NC[N]C(=O)NCCl | CC(=O)NC[N-]C(=O)NCCl | 77.1 |
| CC(=O)NCNC(=O)[N]CC#N | CC(=O)NCNC(=O)[N-]CC#N | 79.0 |
| CC(=O)[N]CNC(=O)NCCl | CC(=O)[N-]CNC(=O)NCCl | 79.8 |
| CC(=O)[N]CNC(=O)NCC#N | CC(=O)[N-]CNC(=O)NCC#N | 85.9 |